## Tautomers, computed (isolated molecules, 298.15 K, ±2 kJ/mol)

tautomer A: tautomer B, ΔH (A to B) (kJ/mol), ΔG (A to B) (kJ/mol), B at equilibrium (%)
- CC#Cc1cc(CC(=O)O)on1: CC#CC1=CC(=CC(=O)O)ON1, 71.0, 72.7, <1
- CC#Cc1cc(CC(=O)O)on1: CC#Cc1cc(C=C(O)O)on1, 58.0, 60.7, <1
- CC(=O)Cc1cc(-c2ccc(C#N)cc2)no1: CC(O)=Cc1cc(-c2ccc(C#N)cc2)no1, 9.5, 14.6, <1
- CC(=O)Cc1cc(-c2ccc(C#N)cc2)no1: CC(=O)C=C1C=C(c2ccc(C#N)cc2)NO1, 96.1, 99.5, <1
- CC(=O)Cc1cc(-c2ccc(C#N)cc2)no1: C=C(O)C=C1C=C(c2ccc(C#N)cc2)NO1, 143.8, 148.2, <1
- CC(=O)Cc1cc(-c2ccc(C#N)cc2)no1: C=C(O)Cc1cc(-c2ccc(C#N)cc2)no1, 47.3, 51.2, <1
- CC(=O)Cc1cc(B(O)O)no1: CC(O)=Cc1cc(B(O)O)no1, 9.3, 12.6, <1
- CC(=O)Cc1cc(B(O)O)no1: C=C(O)C=C1C=C(B(O)O)NO1, 151.6, 154.2, <1
- CC(=O)Cc1cc(B(O)O)no1: CC(=O)C=C1CC(B(O)O)=NO1, 48.4, 49.1, <1
- CC(=O)Cc1cc(B(O)O)no1: C=C(O)C=C1CC(B(O)O)=NO1, 107.2, 109.9, <1